**Isomers (computed, isolated molecules, 298.15 K, machine-learned potential, ±0.3 kcal/mol)**

**C10H14F2O**

isomer	ΔH relative to the lowest isomer listed (kcal/mol)
C=CC[C@H](C=C)OC/C=C/C(F)F	0.0
C=CC[C@H](C=C)OC/C=C\C(F)F	1.8

**C14H16O4**

isomer	ΔH relative to the lowest isomer listed (kcal/mol)
O=C(Oc1ccccc1)[C@H]1CO[C@@H]2CCOC[C@@H]21	0.0
O=C(Oc1ccccc1)[C@H]1CO[C@H]2CCOC[C@H]21	0.3
O=C(Oc1ccccc1)[C@H]1CO[C@H]2CCOC[C@@H]21	3.1
O=C(Oc1ccccc1)[C@H]1CO[C@@H]2CCOC[C@H]21	4.5

**C6H14BrClSi**

isomer	ΔH relative to the lowest isomer listed (kcal/mol)
C[Si](C)(C)[C@H](Br)CCCl	0.0
C[Si](C)(C)C[C@H](Br)CCl	0.2